Geometry, computed (gas phase, Å, at the energy minimum)

**CN(c1nc2c([nH]1)CC[C@H]2CN)C1(/C=N/O)CCSCC1, C14H23N5OS**

Rotational constants (GHz): 0.532, 0.158, 0.142

44
CN(c1nc2c([nH]1)CC[C@H]2CN)C1(/C=N/O)CCSCC1 C14H23N5OS
C 1.236 2.213 0.671
N 0.504 1.464 -0.357
C 0.710 0.081 -0.204
N 0.345 -0.691 0.801
C 0.758 -1.949 0.420
C 1.377 -1.929 -0.786
N 1.355 -0.619 -1.190
C 1.969 -3.231 -1.197
C 1.352 -4.166 -0.111
C 0.816 -3.295 1.068
C 1.734 -3.310 2.287
N 3.081 -2.877 1.916
C -0.928 1.860 -0.519
C -1.632 1.738 0.812
N -2.018 2.772 1.445
O -2.591 2.412 2.676
C -0.949 3.287 -1.082
C -2.322 3.801 -1.497
S -3.102 2.793 -2.774
C -2.998 1.230 -1.882
C -1.568 0.875 -1.507
H 2.275 1.893 0.642
H 0.845 2.043 1.677
H 1.203 3.276 0.450
H 1.692 -0.204 -2.039
H 1.695 -3.549 -2.203
H 3.057 -3.214 -1.129
H 2.085 -4.887 0.242
H 0.520 -4.714 -0.551
H -0.167 -3.645 1.386
H 1.801 -4.331 2.665
H 1.281 -2.695 3.072
H 3.702 -2.955 2.709
H 3.059 -1.896 1.662
H -1.742 0.744 1.241
H -2.837 3.262 3.047
H -0.280 3.294 -1.944
H -0.554 3.976 -0.337
H -2.224 4.798 -1.923
H -2.986 3.867 -0.637
H -3.408 0.471 -2.547
H -3.638 1.278 -0.999
H -1.557 -0.125 -1.065
H -0.954 0.851 -2.409

**CN(c1nc2c([nH]1)CC[C@H]2CN)C1(/C=N\O)CCSCC1, C14H23N5OS**

Rotational constants (GHz): 0.426, 0.213, 0.170

44
CN(c1nc2c([nH]1)CC[C@H]2CN)C1(/C=N\O)CCSCC1 C14H23N5OS
C 0.550 -2.881 -0.965
N 0.518 -1.866 0.097
C -0.617 -1.037 -0.016
N -0.941 -0.263 -1.031
C -2.089 0.367 -0.610
C -2.448 -0.022 0.636
N -1.509 -0.945 1.021
C -3.702 0.603 1.138
C -3.904 1.710 0.056
C -3.022 1.381 -1.187
C -2.312 2.603 -1.764
N -1.401 3.182 -0.780
C 1.808 -1.118 0.269
C 2.864 -2.108 0.727
N 2.775 -3.047 1.595
O 1.531 -3.244 2.172
C 1.592 -0.079 1.385
C 2.817 0.779 1.662
S 3.259 1.798 0.241
C 3.485 0.437 -0.921
C 2.253 -0.453 -1.043
H 0.567 -2.439 -1.961
H 1.425 -3.514 -0.825
H -0.341 -3.499 -0.874
H -1.431 -1.443 1.889
H -3.614 1.031 2.137
H -4.531 -0.107 1.153
H -3.557 2.659 0.460
H -4.953 1.814 -0.215
H -3.626 0.939 -1.985
H -1.812 2.303 -2.692
H -3.056 3.357 -2.024
H -1.027 4.057 -1.122
H -0.609 2.566 -0.641
H 3.859 -2.020 0.309
H 0.887 -2.775 1.595
H 1.309 -0.610 2.297
H 0.769 0.580 1.102
H 3.674 0.169 1.953
H 2.610 1.469 2.478
H 4.370 -0.128 -0.628
H 3.699 0.896 -1.885
H 2.469 -1.235 -1.775
H 1.416 0.131 -1.423